Vibrations (computed, gas phase, harmonic):

**NS(=O)(=O)[C@H]1CCC[C@H](Oc2ccc3[nH]nnc3c2)[C@@H]1CO, C13H18N4O4S**

Vibrational wavenumbers, cm⁻¹: 28, 30, 45, 53, 75, 107, 132, 144, 162, 187, 207, 223, 237, 243, 252, 275, 293, 312, 324, 375, 381, 420, 425, 435, 444, 467, 475, 510, 522, 544, 573, 599, 618, 635, 640, 676, 698, 739, 773, 780, 816, 823, 853, 869, 878, 882, 900, 924, 958, 959, 978, 1009, 1017, 1022, 1061, 1068, 1083, 1085, 1089, 1108, 1132, 1144, 1157, 1174, 1184, 1193, 1234, 1239, 1251, 1260, 1272, 1286, 1297, 1316, 1321, 1344, 1350, 1361, 1374, 1384, 1394, 1399, 1400, 1407, 1422, 1443, 1456, 1492, 1495, 1501, 1512, 1532, 1534, 1595, 1643, 1674, 3023, 3040, 3045, 3050, 3068, 3083, 3085, 3089, 3096, 3105, 3109, 3197, 3212, 3216, 3535, 3649, 3682, 3862
Zero-point energy: 848 kJ/mol
Entropy at 298.15 K (vibrations below 60 cm^-1 counted as 60): 602.3 J/(mol K)
Rotational constants (GHz): 0.440, 0.170, 0.147

**NS(=O)(=O)[C@H]1CCC[C@@H](Oc2ccc3[nH]nnc3c2)[C@H]1CO, C13H18N4O4S**

Vibrational wavenumbers, cm⁻¹: 23, 37, 40, 80, 104, 120, 141, 150, 169, 196, 216, 234, 246, 253, 273, 296, 304, 306, 359, 381, 396, 421, 434, 441, 464, 471, 493, 514, 535, 548, 575, 602, 633, 641, 648, 698, 742, 768, 770, 783, 792, 818, 851, 856, 861, 885, 908, 929, 949, 962, 973, 984, 1008, 1017, 1060, 1061, 1063, 1086, 1093, 1116, 1136, 1146, 1172, 1178, 1186, 1207, 1227, 1235, 1251, 1274, 1280, 1292, 1297, 1326, 1340, 1347, 1354, 1366, 1382, 1387, 1397, 1399, 1405, 1422, 1427, 1433, 1440, 1493, 1494, 1497, 1507, 1512, 1534, 1593, 1643, 1675, 2993, 3021, 3035, 3046, 3060, 3061, 3066, 3091, 3112, 3116, 3137, 3199, 3214, 3229, 3536, 3649, 3680, 3784
Zero-point energy: 850 kJ/mol
Entropy at 298.15 K (vibrations below 60 cm^-1 counted as 60): 590.8 J/(mol K)
Rotational constants (GHz): 0.489, 0.142, 0.126

**C1CS[C@H](NC[C@H]2CSCC[C@H]3CNC[C@H]32)C1, C13H24N2S2**

Vibrational wavenumbers, cm⁻¹: 23, 26, 57, 59, 83, 118, 130, 154, 188, 200, 228, 246, 277, 301, 309, 321, 368, 393, 437, 466, 498, 534, 557, 576, 610, 679, 683, 698, 702, 764, 772, 809, 827, 848, 862, 889, 909, 912, 949, 953, 965, 971, 983, 1003, 1011, 1025, 1046, 1058, 1070, 1074, 1090, 1098, 1114, 1141, 1144, 1166, 1177, 1181, 1186, 1211, 1221, 1223, 1239, 1248, 1260, 1272, 1276, 1284, 1300, 1303, 1320, 1331, 1333, 1341, 1354, 1359, 1366, 1380, 1386, 1402, 1406, 1416, 1447, 1475, 1483, 1487, 1489, 1502, 1503, 1511, 1515, 1520, 1540, 2956, 2974, 2996, 3005, 3028, 3035, 3039, 3042, 3043, 3048, 3051, 3055, 3063, 3068, 3079, 3090, 3092, 3096, 3098, 3098, 3113, 3127, 3492, 3558
Zero-point energy: 962 kJ/mol
Entropy at 298.15 K (vibrations below 60 cm^-1 counted as 60): 553.7 J/(mol K)
Rotational constants (GHz): 0.652, 0.188, 0.163

**C1CS[C@H](NC[C@H]2CSCC[C@H]3CNC[C@@H]32)C1, C13H24N2S2**

Vibrational wavenumbers, cm⁻¹: 22, 30, 52, 64, 97, 119, 129, 162, 189, 209, 238, 255, 274, 286, 338, 346, 385, 406, 434, 479, 493, 510, 537, 576, 611, 652, 678, 679, 702, 727, 796, 799, 835, 862, 866, 878, 909, 914, 940, 959, 973, 978, 994, 1003, 1016, 1021, 1059, 1060, 1077, 1082, 1089, 1096, 1130, 1137, 1144, 1158, 1160, 1177, 1186, 1203, 1231, 1234, 1242, 1251, 1263, 1268, 1275, 1288, 1302, 1303, 1317, 1327, 1337, 1341, 1343, 1352, 1358, 1368, 1392, 1396, 1412, 1420, 1442, 1463, 1474, 1482, 1487, 1489, 1502, 1510, 1514, 1515, 1529, 2912, 2956, 2959, 2978, 3014, 3028, 3032, 3041, 3043, 3051, 3052, 3054, 3062, 3071, 3075, 3093, 3097, 3098, 3103, 3113, 3126, 3140, 3489, 3540
Zero-point energy: 961 kJ/mol
Entropy at 298.15 K (vibrations below 60 cm^-1 counted as 60): 549.7 J/(mol K)
Rotational constants (GHz): 0.685, 0.195, 0.160